Geometry (computed, gas phase, Å, at the energy minimum)

C=Cc1cncc(O[C@]2(Oc3n[nH]c(B(O)O)n3)OC[C@]2(Cl)Br)c1, C12H11BBrClN4O5

Rotational constants (GHz): 0.223, 0.162, 0.121

35
C12H11BBrClN4O5
C -2.534 3.435 -2.394
C -1.202 3.437 -2.493
C -0.269 2.731 -1.609
C 1.101 2.812 -1.865
N 2.042 2.211 -1.133
C 1.637 1.485 -0.097
C 0.293 1.347 0.242
O 0.041 0.584 1.367
C -1.109 -0.171 1.399
O -1.343 -0.852 0.218
C -0.318 -1.599 -0.249
N -0.262 -1.899 -1.532
N 0.852 -2.662 -1.563
C 1.407 -2.778 -0.347
B 2.703 -3.552 0.051
O 3.111 -3.542 1.339
O 3.382 -4.212 -0.919
N 0.661 -2.099 0.527
O -2.273 0.561 1.696
C -2.279 0.135 3.081
C -1.224 -0.930 2.765
Cl -1.915 -2.532 2.591
Br 0.311 -0.962 3.910
C -0.681 1.975 -0.509
H -3.137 3.989 -3.098
H -3.057 2.886 -1.624
H -0.738 4.003 -3.292
H 1.453 3.391 -2.710
H 2.388 0.986 0.501
H 1.173 -3.050 -2.432
H 2.511 -3.030 1.892
H 4.168 -4.652 -0.587
H -3.251 -0.242 3.382
H -1.917 0.919 3.741
H -1.724 1.876 -0.249

C=Cc1cncc(S(=O)(=O)NCC)c1/C(Br)=N/O, C10H12BrN3O3S

Rotational constants (GHz): 0.387, 0.284, 0.223

30
C10H12BrN3O3S
C 4.079 0.217 0.457
C 2.922 0.857 0.646
C 1.811 0.847 -0.316
C 2.047 0.696 -1.689
N 1.103 0.640 -2.621
C -0.166 0.735 -2.212
C -0.521 0.909 -0.880
S -2.246 0.952 -0.464
O -2.411 1.940 0.549
O -2.953 1.005 -1.700
N -2.580 -0.476 0.226
C -2.552 -1.714 -0.558
C -1.240 -2.473 -0.443
C 0.480 0.982 0.093
C 0.168 1.194 1.529
Br 0.397 2.941 2.190
N -0.206 0.210 2.241
O -0.445 0.543 3.563
H 4.268 -0.380 -0.424
H 4.862 0.266 1.198
H 2.770 1.410 1.565
H 3.068 0.638 -2.044
H -0.937 0.686 -2.967
H -2.160 -0.534 1.146
H -2.770 -1.444 -1.590
H -3.378 -2.333 -0.211
H -0.408 -1.895 -0.843
H -1.301 -3.410 -0.994
H -1.019 -2.706 0.598
H -0.681 -0.302 3.955

C=Cc1cncc2cc(C(C)C)ccc12, C14H15N

Rotational constants (GHz): 1.320, 0.343, 0.291

30
C14H15N
C 2.653 -2.518 3.292
C 1.911 -1.497 2.856
C 2.139 -0.795 1.585
C 3.420 -0.535 1.149
N 3.732 0.101 -0.008
C 2.734 0.517 -0.751
C 1.368 0.340 -0.419
C 0.331 0.811 -1.258
C -0.989 0.616 -0.939
C -2.096 1.110 -1.838
C -3.007 2.100 -1.115
C -2.906 -0.053 -2.408
C -1.293 -0.082 0.259
C -0.310 -0.550 1.092
C 1.056 -0.341 0.779
H 3.458 -2.924 2.695
H 2.461 -2.976 4.251
H 1.091 -1.145 3.472
H 4.263 -0.829 1.761
H 2.989 1.029 -1.673
H 0.597 1.331 -2.171
H -1.620 1.633 -2.671
H -3.764 2.487 -1.797
H -2.440 2.940 -0.717
H -3.524 1.618 -0.284
H -3.670 0.314 -3.093
H -3.409 -0.602 -1.610
H -2.267 -0.752 -2.945
H -2.329 -0.256 0.520
H -0.579 -1.092 1.987

C=Cc1cncc2cc(S(=O)(=O)NC=O)cc(/C=N\O)c12, C13H11N3O4S

Rotational constants (GHz): 0.463, 0.197, 0.154

32
C13H11N3O4S
C -3.998 -0.955 2.104
C -2.815 -0.383 1.864
C -1.570 -1.146 1.658
C -1.296 -2.186 2.526
N -0.183 -2.956 2.508
C 0.729 -2.650 1.619
C 0.598 -1.597 0.681
C 1.653 -1.321 -0.217
C 1.502 -0.311 -1.126
S 2.813 0.080 -2.230
O 2.246 0.418 -3.490
O 3.828 -0.902 -2.073
N 3.438 1.484 -1.630
C 3.007 2.757 -1.982
O 3.422 3.748 -1.442
C 0.306 0.428 -1.206
C -0.736 0.180 -0.342
C -2.007 0.900 -0.565
N -2.177 2.158 -0.728
O -0.985 2.880 -0.608
C -0.597 -0.833 0.662
H -4.117 -2.030 2.091
H -4.873 -0.356 2.306
H -2.740 0.697 1.855
H -2.004 -2.408 3.314
H 1.635 -3.247 1.612
H 2.563 -1.904 -0.187
H 4.096 1.410 -0.867
H 2.279 2.748 -2.800
H 0.194 1.179 -1.973
H -2.924 0.331 -0.633
H -1.289 3.786 -0.702

C=Cc1cncc2cc(S(=O)(=O)c3ccccc3)[nH]c12, C15H12N2O2S

Rotational constants (GHz): 0.552, 0.198, 0.188

32
C15H12N2O2S
C -0.387 3.789 -0.490
C -1.275 3.713 0.508
C -1.708 2.497 1.195
C -2.928 2.468 1.860
N -3.459 1.409 2.504
C -2.760 0.286 2.538
C -1.498 0.176 1.940
C -0.512 -0.858 1.875
C 0.539 -0.326 1.184
S 2.058 -1.048 0.725
O 2.342 -2.087 1.664
O 2.955 0.050 0.502
C 1.725 -1.795 -0.834
C 1.265 -3.108 -0.871
C 0.986 -3.687 -2.102
C 1.166 -2.957 -3.274
C 1.634 -1.648 -3.224
C 1.918 -1.057 -1.998
N 0.255 0.964 0.783
C -0.981 1.298 1.260
H -0.147 4.741 -0.937
H 0.083 2.916 -0.919
H -1.756 4.624 0.843
H -3.534 3.366 1.867
H -3.203 -0.552 3.063
H -0.556 -1.851 2.287
H 1.148 -3.659 0.050
H 0.635 -4.708 -2.147
H 0.948 -3.413 -4.229
H 1.784 -1.090 -4.136
H 2.303 -0.050 -1.936
H 0.960 1.598 0.447